## Calculated proton affinities of CSc1cnoc1Cl (gas phase, 298.15 K, ±1.9 kJ/mol)

ion formed: atom; proton affinity (kJ/mol)
CSc1c[nH+]oc1Cl: N; 837.8
C[SH+]c1cnoc1Cl: S; 785.3